Bond dissociation enthalpy by substituent, computed (gas phase, 298.15 K, machine-learned potential, ±0.02 eV)

substituent,molecule,product,bond dissociation enthalpy (eV)
dihydroxyboryl,[N-]=[N+]=NCCB(O)O,[N]=[N+]=[N-] + [CH2]CB(O)O,3.067
H,CCN=[N+]=[N-],[CH2]C + [N]=[N+]=[N-],3.130
fluoro,[N-]=[N+]=NCCF,[N]=[N+]=[N-] + [CH2]CF,3.136
ethyl,CCCCN=[N+]=[N-],[CH2]CCC + [N]=[N+]=[N-],3.143
dimethylamino,CN(C)CCN=[N+]=[N-],[CH2]CN(C)C + [N]=[N+]=[N-],3.144
isopropyl,CC(C)CCN=[N+]=[N-],[CH2]CC(C)C + [N]=[N+]=[N-],3.151
cyclobutyl,[N-]=[N+]=NCCC1CCC1,[N]=[N+]=[N-] + [CH2]CC1CCC1,3.153
4-nitrophenyl,[N-]=[N+]=NCCc1ccc([N+](=O)[O-])cc1,[N]=[N+]=[N-] + [CH2]Cc1ccc([N+](=O)[O-])cc1,3.157
phenoxy,[N-]=[N+]=NCCOc1ccccc1,[N]=[N+]=[N-] + [CH2]COc1ccccc1,3.177
methoxy,COCCN=[N+]=[N-],[CH2]COC + [N]=[N+]=[N-],3.179
2-oxopropyl,CC(=O)CCCN=[N+]=[N-],[CH2]CCC(C)=O + [N]=[N+]=[N-],3.184
hydroxy,[N-]=[N+]=NCCO,[N]=[N+]=[N-] + [CH2]CO,3.184

substituent,molecule,product,bond dissociation enthalpy (eV)
methyl,Cc1cccc(C(=O)NCC#N)c1,Cc1cc[c]c(C(=O)NCC#N)c1 + [H],4.817
phenyl,N#CCNC(=O)c1cccc(-c2ccccc2)c1,N#CCNC(=O)c1[c]ccc(-c2ccccc2)c1 + [H],4.820
hydroxymethyl,N#CCNC(=O)c1cccc(CO)c1,N#CCNC(=O)c1[c]ccc(CO)c1 + [H],4.822
acetyl,CC(=O)c1cccc(C(=O)NCC#N)c1,CC(=O)c1cc[c]c(C(=O)NCC#N)c1 + [H],4.828
formyl,N#CCNC(=O)c1cccc(C=O)c1,N#CCNC(=O)c1[c]ccc(C=O)c1 + [H],4.836
methylthio,CSc1cccc(C(=O)NCC#N)c1,CSc1cc[c]c(C(=O)NCC#N)c1 + [H],4.838
trifluoromethyl,N#CCNC(=O)c1cccc(C(F)(F)F)c1,N#CCNC(=O)c1[c]ccc(C(F)(F)F)c1 + [H],4.842
cyano,N#CCNC(=O)c1cccc(C#N)c1,N#CCNC(=O)c1[c]ccc(C#N)c1 + [H],4.845
carboxy,N#CCNC(=O)c1cccc(C(=O)O)c1,N#CCNC(=O)c1[c]ccc(C(=O)O)c1 + [H],4.848
hydroxy,N#CCNC(=O)c1cccc(O)c1,N#CCNC(=O)c1[c]ccc(O)c1 + [H],4.854
dimethylamino,CN(C)c1cccc(C(=O)NCC#N)c1,CN(C)c1cc[c]c(C(=O)NCC#N)c1 + [H],4.855
methylsulfonyl,CS(=O)(=O)c1cccc(C(=O)NCC#N)c1,CS(=O)(=O)c1cc[c]c(C(=O)NCC#N)c1 + [H],4.864